**Molecules in contact, calculated (gas phase, best geometry found, against the relaxed molecules far apart, from a machine-learned potential, ±0.004 eV)**

pair	binding energy (eV)
S=C=NCS with ethylene, C=C	0.154
C=CC/C=C/Cl with methanethiol, CS	0.156
dimethyl disulfide, CSSC with OC=O	0.292
CC(=O)SCF with uracil, O=c1cc[nH]c(=O)[nH]1	0.412